Isomers of C16H22 (computed, isolated molecules, 298.15 K, machine-learned potential, ±0.03 eV):

isomer: relative enthalpy (eV)
c1ccc(C[C@H]2CC[C@@H](C3CCC3)C2)cc1: 1.095
c1cc2c(c3c1CCCCCC3)CCCC2: 0.000
C=C[C@H]1CC[C@H](CC)C[C@@H]1c1ccccc1: 0.641
CC(C)(C)/C=C(\Cc1ccccc1)C1CC1: 1.743
CC(C)(C)C1=CCC[C@H]1Cc1ccccc1: 0.656